Distorted molecules, computed positions (Å) and forces (kcal/mol/Å, ±0.2). Atoms in the order of the SMILES, hydrogens last

CP(C)CO/C=C\CCl:

Energy above the relaxed shape: 7.6 kcal/mol

21
positions, forces
C 1.149 -1.670 0.701 -1.9 -4.9 10.4
P 0.659 -1.897 -1.045 -9.0 -16.7 1.7
C -1.171 -1.989 -0.827 -9.2 11.0 -5.7
C 0.786 -0.210 -1.720 46.9 27.3 50.1
O 0.073 0.791 -0.950 -2.2 -1.4 -2.8
C 0.774 1.489 -0.003 30.6 -43.8 -75.4
C 0.208 2.200 0.900 -69.2 27.4 54.2
C -1.304 2.178 1.085 41.3 -7.6 23.6
Cl -1.785 0.943 2.332 2.6 4.4 -1.5
H 2.210 -1.440 0.764 2.4 -0.2 0.8
H 0.976 -2.617 1.239 3.4 5.7 -7.7
H 0.585 -0.909 1.241 -0.8 2.6 -4.1
H -1.554 -1.126 -0.234 6.0 -13.1 -11.7
H -1.437 -2.910 -0.296 2.3 3.0 -4.9
H -1.641 -2.003 -1.840 5.3 0.1 19.3
H 0.427 -0.186 -2.703 -16.1 2.5 -31.8
H 1.895 0.076 -1.755 -30.7 -8.5 -0.1
H 1.832 1.474 -0.183 11.5 -0.6 5.3
H 0.791 2.722 1.619 9.3 8.5 7.1
H -1.774 1.853 0.213 -17.3 -7.2 -30.9
H -1.691 3.111 1.429 -5.0 11.6 4.2

C=C[C@@H](N/C=C/N)[S@](C)=O:

Energy above the relaxed shape: 11.3 kcal/mol

22
positions, forces
C -2.284 1.035 -0.508 1.2 -1.2 -0.6
C -1.285 0.488 0.186 -1.0 -6.0 -1.1
C -0.351 -0.529 -0.382 3.9 -10.1 -0.9
N 0.932 -0.570 0.262 1.8 3.7 -0.9
C 1.849 0.446 -0.080 0.9 -1.4 0.3
C 1.586 1.552 -0.784 0.2 0.6 -0.2
N 2.561 2.508 -1.148 0.1 -0.8 0.0
S -0.986 -2.292 -0.216 -170.0 129.0 24.8
C -1.373 -2.181 1.572 10.7 -7.9 -7.6
O 0.069 -3.146 -0.395 148.4 -110.2 -16.5
H -2.964 1.737 -0.051 -0.4 0.7 0.2
H -2.440 0.794 -1.552 0.0 0.0 0.6
H -1.124 0.739 1.227 0.0 0.0 0.6
H -0.279 -0.413 -1.473 0.6 1.4 -0.3
H 1.333 -1.495 0.131 2.9 1.9 0.7
H 2.844 0.273 0.309 1.0 0.3 0.3
H 0.599 1.756 -1.172 -0.1 -0.1 0.1
H 3.443 2.356 -0.680 -0.1 0.1 0.0
H 2.256 3.453 -0.973 -0.2 0.5 0.1
H -0.459 -1.880 2.078 -0.6 0.0 3.4
H -2.195 -1.505 1.794 1.0 0.1 -5.9
H -1.643 -3.200 1.838 -0.3 -0.5 2.9

CN(C)/N=C\C=C\C(N)=O:

Energy above the relaxed shape: 32.7 kcal/mol

21
positions, forces
C -1.569 1.572 -0.438 -4.0 -8.8 4.6
N -1.979 0.192 -0.175 -14.0 2.5 -3.2
C -3.444 0.081 -0.339 36.7 119.7 71.3
N -1.446 -0.698 -1.137 -40.7 13.7 -12.9
C -0.234 -0.941 -0.986 85.9 -32.2 21.5
C 0.603 -0.526 0.181 139.6 -67.4 -144.9
C 2.031 -0.663 0.121 -142.2 -15.5 -28.4
C 2.829 -0.331 1.218 28.5 24.8 42.7
N 4.134 -0.674 1.120 20.0 23.9 56.6
O 2.403 0.275 2.186 -2.2 3.2 10.8
H -1.851 1.900 -1.419 -10.4 5.2 -15.9
H -0.526 1.753 -0.350 25.0 -9.2 2.3
H -1.999 2.196 0.314 -14.6 8.8 8.5
H -3.908 0.738 0.509 15.2 -28.3 -35.8
H -3.664 -0.864 -0.185 -32.3 -101.8 12.6
H -3.740 0.453 -1.262 -16.4 12.2 -41.6
H 0.288 -1.646 -1.694 -18.8 19.5 12.4
H 0.237 -0.073 0.935 -63.3 67.5 119.2
H 2.417 -1.209 -0.689 14.9 -9.7 -24.7
H 4.749 -0.457 1.918 -18.8 -4.6 -20.0
H 4.517 -1.191 0.399 12.0 -23.5 -35.1

N#C[C@@H]1CC[C@H](CCl)C1:

Energy above the relaxed shape: 105.2 kcal/mol

19
positions, forces
N 1.408 0.433 -3.503 -19.0 30.1 95.3
C 1.241 0.599 -2.317 25.8 -54.4 -108.1
C 1.192 0.193 -0.934 -48.0 80.1 48.8
C 0.782 -1.219 -0.568 97.9 34.3 63.9
C 0.190 -1.032 0.892 62.4 -72.3 58.4
C -0.307 0.328 0.958 -43.5 69.6 179.0
C -1.791 0.388 1.432 41.0 26.4 -164.7
Cl -2.707 -0.668 0.230 -5.0 4.1 7.9
C -0.115 1.105 -0.144 34.5 -11.0 -251.9
H 2.069 0.575 -0.428 8.8 -6.5 2.6
H 1.803 -1.698 -0.739 -44.6 -16.7 14.6
H 0.074 -1.391 -1.247 -64.6 -42.7 -57.5
H -0.565 -1.750 1.348 15.8 10.8 -37.7
H 0.966 -1.134 1.807 -19.5 2.8 -58.7
H 0.254 1.056 1.906 -29.8 -51.8 -50.4
H -2.148 1.357 1.166 -13.8 13.7 25.4
H -1.868 -0.092 2.262 -26.4 -47.3 128.0
H -0.896 0.916 -1.172 32.2 11.0 77.3
H 0.219 2.101 -0.326 -4.2 19.7 28.1

O=C(Cc1ccc(Cl)cc1)O/N=C\C(F)F:

Energy above the relaxed shape: 216.0 kcal/mol

24
positions, forces
O 2.312 -0.645 2.496 -94.1 -11.2 -83.1
C 1.241 -0.490 1.863 34.1 -31.2 60.8
C 0.382 0.681 2.059 165.8 135.0 -191.9
C -0.166 1.343 0.659 146.7 23.8 136.2
C -1.248 0.959 0.154 -123.2 -61.6 -90.7
C -1.621 1.226 -1.122 -22.3 69.7 -128.5
C -0.780 2.208 -1.764 -100.3 -41.7 -82.2
Cl -1.320 3.009 -3.493 20.3 -34.2 61.9
C 0.429 2.443 -1.277 58.2 193.2 -136.2
C 0.588 2.269 -0.021 149.8 -39.5 174.0
O 0.298 -1.506 1.146 103.8 42.2 57.1
N 1.157 -2.709 1.060 23.8 104.8 125.5
C 0.724 -3.238 0.100 5.4 -216.5 -124.3
C -0.299 -2.852 -0.812 -103.5 -126.6 193.0
F -0.461 -3.546 -1.782 -17.7 -115.9 -134.7
F -1.680 -2.944 -0.012 68.7 9.2 -36.9
H 0.897 1.522 2.504 7.6 -8.5 11.8
H -0.340 0.418 2.528 -205.3 -71.9 137.0
H -1.744 0.134 0.406 -45.8 -70.6 56.9
H -2.485 0.807 -1.830 39.8 18.6 55.5
H 1.079 3.603 -1.786 -39.5 -93.8 26.9
H 1.676 2.486 0.528 -67.1 -1.4 -36.3
H 1.173 -4.332 -0.133 -18.4 57.3 10.7
H -0.190 -1.998 -1.049 13.2 270.6 -62.7

CCC(=O)CC(=O)C(N)=O:

Energy above the relaxed shape: 10.3 kcal/mol

19
positions, forces
C -0.990 -1.168 2.578 -2.5 21.9 17.3
C -1.325 -0.547 1.266 -45.6 -8.3 -36.9
C -0.313 0.410 0.728 27.3 6.5 -0.5
O 0.767 0.634 1.267 -26.9 -4.3 -11.5
C -0.665 1.132 -0.586 21.0 -2.0 5.4
C 0.582 1.254 -1.435 -28.2 -107.0 35.8
O 1.107 2.219 -1.802 37.0 85.9 -30.0
C 1.212 -0.154 -1.761 31.0 16.2 -30.0
N 2.381 -0.047 -2.499 -56.5 89.4 36.1
O 0.681 -1.195 -1.456 -6.6 -4.1 6.2
H -1.760 -1.844 2.905 -8.7 -3.8 2.8
H -0.846 -0.381 3.335 -0.5 -9.6 -3.4
H -0.087 -1.719 2.491 19.7 -9.7 0.7
H -1.462 -1.371 0.478 5.0 28.3 19.3
H -2.331 0.009 1.272 29.6 -17.2 1.4
H -1.412 0.599 -1.145 -10.2 -4.4 -2.7
H -0.964 2.137 -0.366 -10.6 11.7 4.4
H 2.846 -0.838 -2.745 35.5 -52.8 -17.6
H 2.750 0.917 -2.651 -9.8 -36.6 3.3